# Calculated electron affinities of radicals (isolated molecules, 298.15 K, ±0.5 kcal/mol)

radical	anion	electron affinity (kcal/mol)
CC(=O)CC=NC[NH]	CC(=O)CC=NC[NH-]	31.6
[CH2]C(=O)NCC=NCF	[CH2-]C(=O)NCC=NCF	38.8
CC(=O)[CH]N=CCC=O	CC(=O)[CH-]N=CCC=O	45.9
[CH2]C(=O)NCC=NCO	[CH2-]C(=O)NCC=NCO	46.0
CC(=O)[CH]N=CCCO	CC(=O)[CH-]N=CCCO	47.6
CC(=O)[CH]N=CCS	CC(=O)[CH-]N=CCS	47.8
[CH2]C(=O)CC=NCF	[CH2-]C(=O)CC=NCF	50.4
CC(=O)[CH]N=CCF	CC(=O)[CH-]N=CCF	51.0
[CH2]C(=O)CN=CCCl	[CH2-]C(=O)CN=CCCl	51.6
[CH2]C(=O)CN=CCF	[CH2-]C(=O)CN=CCF	52.6
[CH2]C(=O)CN=CCBr	[CH2-]C(=O)CN=CCBr	52.9
[CH2]C(=O)CC=NCN	[CH2-]C(=O)CC=NCN	52.9
[CH2]C(=O)CN=CCC=O	[CH2-]C(=O)CN=CCC=O	53.1
[CH2]C(=O)CN=CCCO	[CH2-]C(=O)CN=CCCO	54.6
CC(=O)[CH]C=NCN	CC(=O)[CH-]C=NCN	55.6
CC(=O)[CH]N=CCC#N	CC(=O)[CH-]N=CCC#N	55.7
[CH2]C(=O)CN=CCC#N	[CH2-]C(=O)CN=CCC#N	55.8
CC(=O)CN=CCC[O]	CC(=O)CN=CCC[O-]	56.2
CC(=O)[CH]C=NCF	CC(=O)[CH-]C=NCF	58.9
CC(=O)CC=NC[O]	CC(=O)CC=NC[O-]	59.1
CC(=O)[CH]C=NCO	CC(=O)[CH-]C=NCO	60.1
[CH2]C(=O)CC=NCO	[CH2-]C(=O)CC=NCO	60.2
CC(=O)CN=CC[S]	CC(=O)CN=CC[S-]	61.0
CC(=O)NCC=NC[O]	CC(=O)NCC=NC[O-]	61.6
CC(=O)CN=C[CH]C#N	CC(=O)CN=C[CH-]C#N	62.5
CC(=O)CN=C[CH]C=O	CC(=O)CN=C[CH-]C=O	62.9
CC(=O)[N]CC=NCF	CC(=O)[N-]CC=NCF	67.8
CC(=O)[N]CC=NCO	CC(=O)[N-]CC=NCO	76.2